**Computed enthalpies of homolysis (isolated molecules, 298.15 K, some bonds left out, ±1.9 kJ/mol)**

**CC=NCC=O**

bond: radicals formed, enthalpy of homolysis (kJ/mol)
C-H: C[C]=NCC=O + [H], 408
C-C: [CH3] + [CH]=NCC=O, 385
C-H: [CH2]C=NCC=O + [H], 381
C-H: CC=NC[C]=O + [H], 377
C-H: CC=N[CH]C=O + [H], 337
C-C: [CH2]N=CC + [CH]=O, 297
C-N: CC=[N] + [CH2]C=O, 280

**C=Cc1cc(OC)ccn1**

C-H: C=Cc1cc(OC)[c]cn1 + [H], 476
C-H: C=Cc1[c]c(OC)ccn1 + [H], 472
C-C: [CH]=C + COc1c[c]ncc1, 470
C-H: [CH]=Cc1cc(OC)ccn1 + [H], 465
C-H: C=Cc1cc(OC)c[c]n1 + [H], 445
C-O: C=Cc1c[c]ccn1 + C[O], 431
C-H: [CH2]Oc1ccnc(C=C)c1 + [H], 412
C-O: C=Cc1cc([O])ccn1 + [CH3], 301